**Fish of single atoms of C and H, C6H8, computed**

Start (Å):
C 2.13 0.50 -0.08
H 1.12 0.89 0.01
C 0.20 1.46 -0.03
H -0.72 1.04 0.00
H -1.43 0.37 -0.00
C -2.36 -0.41 -0.07
H -2.86 -1.01 0.04
C -3.10 0.05 0.16
H -2.96 1.04 0.07
H -2.36 0.44 0.01
H -0.66 -0.91 0.09
H 0.14 -1.46 0.03
C 1.00 -0.90 -0.06
C 1.98 -0.51 0.07

Relaxed: C4H4 and C2H4 (ethylene)
Energy released: 5287 kJ/mol, ±2%

* * *

**Fish of single atoms of S and Zn, Zn7S8**

Start (Å):
S (5.49, -0.02, 0.06); Zn (3.79, 0.84, 0.09); S (2.04, 1.80, -0.01); Zn (0.26, 2.52, 0.03); S (-1.23, 1.75, 0.03); Zn (-2.69, 0.48, 0.06); S (-4.10, -0.96, -0.02); Zn (-5.59, -1.94, -0.05); S (-5.49, -0.06, -0.09); Zn (-5.54, 1.90, -0.01); S (-4.02, 0.82, 0.03); Zn (-1.21, -1.61, 0.05); S (0.14, -2.56, 0.08); Zn (2.05, -1.69, 0.06); S (3.65, -0.92, 0.05)

Relaxed: Zn6S8 and Zn
Energy released: 56.6 eV, ±2%

Relaxed positions (Å):
S -0.45 -1.04 2.79
Zn 1.05 -0.25 1.38
S 2.16 -1.17 -0.42
Zn 1.31 0.91 -1.11
S 1.21 2.06 0.85
Zn -0.86 2.58 0.43
S -0.23 0.44 -2.71
Zn -1.96 -0.07 -1.27
S -3.02 1.10 0.27
Zn -6.19 2.60 -0.33
S -2.78 3.13 -0.36
Zn 0.31 -1.60 -1.66
S -1.75 -2.44 -1.16
Zn -1.11 -2.76 0.90
S -0.13 -3.16 2.75

* * *

**Pair of linked rings of single atoms of S and Zn, Zn13S11**

Start (Å):
Zn 4.48 0.10 0.05
S 3.77 2.16 -0.17
S 2.13 3.71 -0.04
Zn 0.06 4.31 0.04
S -2.08 3.90 0.04
S -3.77 2.19 0.14
Zn -4.23 -0.12 0.05
S -3.80 -2.12 -0.07
S -2.27 -3.87 -0.09
S 0.11 -4.29 0.03
Zn 2.02 -3.61 -0.00
Zn 3.78 -2.15 -0.09
S 9.00 0.01 0.05
Zn 8.22 0.04 2.17
Zn 6.56 -0.03 3.69
Zn 4.56 -0.05 4.30
Zn 2.27 -0.06 3.95
S 0.80 -0.00 2.05
Zn 0.32 -0.11 0.06
Zn 0.74 -0.02 -2.16
Zn 2.28 -0.01 -3.83
Zn 4.55 -0.02 -4.34
S 6.63 -0.05 -3.58
S 8.14 0.06 -2.21

Relaxed: Zn13S11
Energy released: 403 kcal/mol, ±2%

Heated to 2200 K, 1.5 ps at each temperature: Zn5S5, Zn4S6 and 4 Zn

* * *

**Stick-man of single atoms of Al, Cl and H, Al6H7Cl7**

Start (Å):
Cl (1.63, 0.07, -0.04); H (0.75, 1.37, -0.05); Al (-0.80, 1.41, -0.00); Cl (-1.70, 0.08, 0.05); H (-0.81, -1.35, -0.03); Al (0.85, -1.44, 0.06); Cl (0.07, -3.16, -0.04); H (-0.09, -4.92, 0.00); Al (-0.02, -6.50, 0.03); Cl (-3.79, -1.22, -0.05); H (-2.55, -1.90, -0.06); Al (-1.09, -2.62, 0.04); Cl (2.49, -1.44, 0.01); H (3.73, -0.55, 0.04); Al (-2.78, -10.90, 0.00); Cl (-1.84, -9.53, 0.02); H (-1.16, -8.32, 0.00); Al (1.13, -8.43, -0.09); Cl (1.90, -9.59, 0.00); H (2.65, -10.93, 0.04)

Relaxed: Al4H3Cl3, Al2HCl2, 2 HCl (hydrogen chloride) and H
Energy released: 81.5 eV, ±2%

Heated to 2200 K, 1.5 ps at each temperature: AlH3, AlHCl2, 2 HCl, AlH and 3 AlCl